Computed electron affinities of radicals (isolated molecules, 298.15 K, ±2 kJ/mol):

radical	anion	electron affinity (kJ/mol)
[NH]C(=O)N1CCCCC1=O	[NH-]C(=O)N1CCCCC1=O	273.9
NC(=O)N1CCC[CH]C1=O	NC(=O)N1CCC[CH-]C1=O	198.7
[O]c1ccc(C(F)(F)F)cn1	[O-]c1ccc(C(F)(F)F)cn1	325.0
N#C[CH]CC([SiH3])CN	N#C[CH-]CC([SiH3])CN	179.7
N#C[C]1CC(=O)N(O)C1	N#C[C-]1CC(=O)N(O)C1	196.0
N#CC1[CH]C(=O)N(O)C1	N#CC1[CH-]C(=O)N(O)C1	255.2
N#CC1CC(=O)N([O])C1	N#CC1CC(=O)N([O-])C1	206.3